Calculated bonds broken and formed (gas phase, 298.15 K, bond dissociation enthalpies in kJ/mol, ±2 kJ/mol)

CC(C)C(N)C(=O)NC[N+](=O)[O-] + chloromethane (CCl) → methane (C) + CC(CCl)C(N)C(=O)NC[N+](=O)[O-]; broken H-C in CC(C)C(N)C(=O)NC[N+](=O)[O-] 424, C-Cl in chloromethane (CCl) 350; formed H-C in methane (C) 438, C-Cl in CC(CCl)C(N)C(=O)NC[N+](=O)[O-] 354; ΔH 774 - 792 = -18 kJ/mol

CC(C)CNC(=O)C(N)C(F)(F)F + chlorine (ClCl) → CC(C)Cl + NC(C(=O)NCCl)C(F)(F)F; broken C-C in CC(C)CNC(=O)C(N)C(F)(F)F 344, Cl-Cl in chlorine (ClCl) 242; formed C-Cl in CC(C)Cl 357, C-Cl in NC(C(=O)NCCl)C(F)(F)F 324; ΔH 586 - 681 = -95 kJ/mol